## Geometry, calculated (isolated molecules, Å, at the energy minimum)

14
C4H7ClOS
C 0.053 -0.272 1.331
H 1.520 -0.638 -0.838
S 0.945 -1.564 1.766
H -1.021 0.172 -2.340
H 0.402 -0.562 -3.110
H 0.073 -1.650 -0.955
H -0.483 0.340 3.301
Cl 0.800 1.648 -2.435
C 0.055 0.038 -2.274
C 0.440 -0.623 -0.980
C -0.643 0.655 2.277
O -0.170 0.120 0.075
H -0.262 1.666 2.132
H -1.708 0.670 2.051

Structure: CC(=S)OCCCl

15
C4H8O2S
O 0.224 -0.056 -0.044
C -1.034 -0.315 0.598
C 1.955 -0.433 -1.538
H 2.679 -0.355 -0.728
C -1.225 0.795 1.599
O -1.330 2.060 0.979
H -0.410 0.779 2.327
H 1.834 0.560 -1.970
C 0.643 -0.900 -0.989
S -0.151 -2.237 -1.471
H -1.820 -0.315 -0.156
H -0.523 2.203 0.480
H 2.315 -1.122 -2.293
H -1.000 -1.294 1.076
H -2.160 0.630 2.131

Structure: CC(=S)OCCO

11
C3H5ClOS
Cl 0.463 2.014 1.960
H 1.376 -0.127 1.708
H -1.491 0.352 -1.672
C 0.362 0.253 1.769
H -0.249 -0.522 -2.599
O -0.374 -0.092 0.624
H -0.191 -0.137 2.613
C -0.739 -0.436 -1.637
S 1.836 0.173 -0.808
H -1.249 -1.366 -1.388
C 0.257 -0.112 -0.571

Structure: CC(=S)OCCl

14
C3H8OSSi
H -0.423 3.328 -0.819
C -0.467 1.199 -0.716
H -0.106 2.645 0.796
H -1.380 -1.220 -0.184
H 2.035 -2.037 0.924
S -1.549 0.969 -1.910
H -0.020 -1.388 -1.273
H 0.119 -1.853 2.376
C -0.294 -1.132 -0.248
O 0.087 0.230 0.019
H 1.138 2.561 -0.446
C 0.062 2.527 -0.274
H 0.221 -3.616 0.734
Si 0.576 -2.214 1.023

Structure: CC(=S)OC[SiH3]

23
C6H14OSSi
H -0.396 0.194 2.323
H 3.640 0.007 0.448
C -0.509 -2.198 0.085
H -3.219 0.623 -0.852
H 0.469 -2.228 0.567
H 4.404 1.461 -0.250
H -2.725 -0.745 -1.850
H 3.336 1.586 1.161
H -0.313 1.691 -0.906
O 1.280 0.591 -0.165
C -1.362 0.179 1.820
C 3.513 1.065 0.221
C 0.016 0.649 -0.860
H -1.171 -2.876 0.625
H -3.560 -1.023 -0.325
S 2.309 2.138 -2.036
C -2.822 -0.393 -0.823
Si -1.189 -0.463 0.079
H -2.036 -0.449 2.404
H 0.167 0.328 -1.894
C 2.323 1.250 -0.670
H -0.394 -2.581 -0.930
H -1.761 1.195 1.828

Structure: CC(=S)OC[Si](C)(C)C